Computed proton affinities of C#Cc1coc(C=O)n1 (isolated molecules, 298.15 K, ±2 kJ/mol)

ion formed: atom; proton affinity (kJ/mol)
C#Cc1coc(C=O)[nH+]1: N; 856
C#Cc1coc(C=[OH+])n1: O; 798